Conformers of C=C(C)[C@@H](O)[C@@H](O)Cc1ccc(C(F)(F)F)cc1, calculated (gas phase, atoms numbered as in the SMILES, hydrogens last, ±0.4 kJ/mol)

{"conformer": "1", "shape": "C1-C2-C4-O5 -3°; C2-C4-O5-H25 174°; C2-C4-C6-O7 -180°; C4-C6-O7-H27 175°; C4-C6-C8-C9 -177°; hydrogen bond O5-H···O7 2.19 Å", "relative_energy_kj_per_mol": 0.0}
{"conformer": "2", "shape": "C1-C2-C4-O5 131°; C2-C4-O5-H25 -62°; C2-C4-C6-O7 58°; C4-C6-O7-H27 -40°; C4-C6-C8-C9 -54°", "relative_energy_kj_per_mol": 2.1}
{"conformer": "3", "shape": "C1-C2-C4-O5 118°; C2-C4-O5-H25 -53°; C2-C4-C6-O7 -68°; C4-C6-O7-H27 -47°; C4-C6-C8-C9 66°; hydrogen bond O7-H···O5 2.19 Å", "relative_energy_kj_per_mol": 2.3}
{"conformer": "4", "shape": "C1-C2-C4-O5 0°; C2-C4-O5-H25 60°; C2-C4-C6-O7 -179°; C4-C6-O7-H27 35°; C4-C6-C8-C9 -63°; hydrogen bond O7-H···O5 2.14 Å", "relative_energy_kj_per_mol": 3.3}
{"conformer": "5", "shape": "C1-C2-C4-O5 159°; C2-C4-O5-H25 173°; C2-C4-C6-O7 -179°; C4-C6-O7-H27 174°; C4-C6-C8-C9 -177°; hydrogen bond O5-H···O7 2.20 Å", "relative_energy_kj_per_mol": 3.7}